## Enthalpies of isomers, calculated (isolated molecules, 298.15 K, ±0.009 eV)

### C8H15NO2

isomer                      enthalpy above the lowest of these (eV)
COC(=O)[C@@H]1CCCC[C@H]1N   0.000
COC(=O)[C@@H]1CCCC[C@@H]1N  0.059

### C15H22N2OS2

isomer                                         enthalpy above the lowest of these (eV)
Cc1ncc(CS[C@@H]2CC[C@@H]3CSC[C@H]32)c(CN)c1O   0.216
Cc1ncc(CS[C@@H]2CC[C@H]3CSC[C@H]32)c(CN)c1O    0.000
Cc1ncc(CS[C@@H]2CC[C@@H]3CSC[C@@H]32)c(CN)c1O  0.083
Cc1ncc(CS[C@@H]2CC[C@H]3CSC[C@@H]32)c(CN)c1O   0.349

### C8H11Br

isomer                    enthalpy above the lowest of these (eV)
C#C[C@H]1CC[C@H](Br)CC1   0.000
C#C[C@H]1CC[C@@H](Br)CC1  0.013

### C9H9NO2

isomer                         enthalpy above the lowest of these (eV)
Nc1ccc([C@@H]2O[C@H]2C=O)cc1   0.000
Nc1ccc([C@@H]2O[C@@H]2C=O)cc1  0.055